Calculated geometry (gas phase, Å, at the energy minimum)

32
C10H13BrCl2F3NOS
H -0.649 0.943 -4.413
H -1.983 1.374 0.229
F -1.621 2.984 3.962
C 1.727 -0.955 0.001
Br 2.464 1.853 1.518
C 0.953 0.277 -0.493
H -1.956 -0.262 0.897
O -0.679 2.139 2.217
H 1.774 -3.090 -0.169
C -1.214 1.856 3.412
C -0.570 0.033 -0.781
H -0.260 -0.566 -3.565
C -0.190 0.518 -3.523
H 0.583 2.337 0.019
S -1.137 1.133 -2.123
H 0.850 0.831 -3.480
H -1.866 -1.457 -1.293
F -2.265 1.028 3.315
N -0.871 -1.329 -1.181
Cl -0.667 -2.645 1.249
C 0.864 1.419 0.530
C -1.341 0.528 0.478
C -0.268 1.006 1.447
Cl 3.469 -0.773 -0.391
F -0.346 1.270 4.240
H 1.538 -2.240 -1.702
C -0.225 -2.406 -0.557
H 1.679 -1.040 1.084
H 1.441 0.616 -1.404
H 0.056 0.207 2.116
C 1.272 -2.250 -0.643
H -0.565 -3.337 -0.996
SMILES: CS[C@]12C[C@H](OC(F)(F)F)[C@@H](Br)[C@H]1[C@H](Cl)C[C@@H](Cl)N2